# Deprotonation enthalpies, calculated (isolated molecules, 298.15 K, from a machine-learned potential, ±0.5 kcal/mol)

## C#CC1COC(CO)C1

ion formed: atom; deprotonation enthalpy (kcal/mol)
C#CC1COC(C[O-])C1: O; 368.9
[C-]#CC1COC(CO)C1: C; 373.2

## C#CCCC[N+](C)(C)[O-]

[C-]#CCCC[N+](C)(C)[O-]: C; 372.2

## OC(O)COC(F)(F)F

[O-]C(O)COC(F)(F)F: O; 352.0

## CSCC(=O)OCC1CC1

CS[CH-]C(=O)OCC1CC1: C; 358.9